## Reaction energies, calculated (isolated molecules, 298.15 K, ±1.8 to 6 kJ/mol)

reaction	ΔH (kJ/mol)	ΔG (kJ/mol)
Cc1cccc(CF)c1 + ClCl → FCc1cccc(CCl)c1 + Cl	-113.4	-109.3
Cc1cccc(CF)c1 + ClCl → Cc1cc(CF)ccc1Cl + Cl	-126.0	-121.4
Cc1cccc(CF)c1 + O[N+](=O)[O-] → Cc1cc(CF)ccc1[N+](=O)[O-] + O	-119.9	-110.8
Cc1cccc(CF)c1 + O[N+](=O)[O-] → Cc1ccc([N+](=O)[O-])c(CF)c1 + O	-126.1	-116.9
Nc1cc(C=O)[nH]n1 + CO → COC(O)c1cc(N)n[nH]1	-36.2	15.9
Nc1cc(C=O)[nH]n1 + ClCl → Nc1n[nH]c(C=O)c1Cl + Cl	-110.1	-108.4
Nc1cc(C=O)[nH]n1 + OO → Nc1cc(C(=O)O)[nH]n1 + O	-363.6	-357.9
Nc1cc(C=O)[nH]n1 + C → C=O + Cc1cc(N)n[nH]1	50.5	41.8
O=C(NCC(=O)C1CCCC(CNc2cnon2)C1)c1nnon1 + C → CC1CCCC(C(=O)CNC(=O)c2nnon2)C1 + CNc1cnon1	15.7	2.4
O=C(NCC(=O)C1CCCC(CNc2cnon2)C1)c1nnon1 + C → Cc1nnon1 + O=CNCC(=O)C1CCCC(CNc2cnon2)C1	0.3	-13.2
O=C(NCC(=O)C1CCCC(CNc2cnon2)C1)c1nnon1 + O[N+](=O)[O-] → O=C(NCC(=O)C1CCCC(CNc2nonc2[N+](=O)[O-])C1)c1nnon1 + O	-93.3	-84.8
O=C(NCC(=O)C1CCCC(CNc2cnon2)C1)c1nnon1 + O → NCC(=O)C1CCCC(CNc2cnon2)C1 + O=C(O)c1nnon1	49.4	37.6
CC(C)(C)C=NCCCl + ClCl → CC(C)(C)C=NC(Cl)CCl + Cl	-126.6	-124.0
CC(C)(C)C=NCCCl + ClCl → CC(C)(C=NCCCl)CCl + Cl	-119.6	-116.7
CC(C)(C)C=NCCCl + [H][H] → CC(C)(C)CNCCCl	-81.5	-43.6
CC(C)(C)C=NCCCl → C=CN=CC(C)(C)C + Cl	49.7	4.6
[SiH3]C=CCBr + BrBr → [SiH3]C(Br)C(Br)CBr	-112.8	-61.8
[SiH3]C=CCBr + Cl → [SiH3]C(Cl)CCBr	-55.7	-8.8
[SiH3]C=CCBr + Cl → [SiH3]CC(Cl)CBr	-63.8	-17.9
[SiH3]C=CCBr + Cl → [SiH3]C=CCCl + Br	11.3	11.0
Cc1cnc[nH]1 + O[N+](=O)[O-] → Cc1cnc([N+](=O)[O-])[nH]1 + O	-115.4	-109.8
Cc1cnc[nH]1 + ClCl → Cc1cnc(Cl)[nH]1 + Cl	-116.0	-114.3
Cc1cnc[nH]1 + ClCl → ClCc1cnc[nH]1 + Cl	-113.1	-111.6
CC(=O)CC(C)C(N)=O + ClCl → CC(=O)C(Cl)C(C)C(N)=O + Cl	-114.3	-112.5
CC(=O)CC(C)C(N)=O + [H][H] → CC(O)CC(C)C(N)=O	-55.2	-14.8
CC(=O)CC(C)C(N)=O + O → CC(CC(C)(O)O)C(N)=O	-23.4	28.8
CC(=O)CC(C)C(N)=O + NO → CC(CC(C)C(N)=O)=NO + O	-39.8	-32.2
CC(C)(C)c1cc(Cc2ccccc2)n[nH]1 + C → CC(C)C + Cc1cc(Cc2ccccc2)n[nH]1	18.2	5.6
CC(C)(C)c1cc(Cc2ccccc2)n[nH]1 + C → CC + CC(C)c1cc(Cc2ccccc2)n[nH]1	20.8	14.5
CC(C)(C)c1cc(Cc2ccccc2)n[nH]1 + ClCl → CC(C)(CCl)c1cc(Cc2ccccc2)n[nH]1 + Cl	-120.6	-116.2
CC(C)(C)c1cc(Cc2ccccc2)n[nH]1 + O[N+](=O)[O-] → CC(C)(C)c1cc(Cc2cccc([N+](=O)[O-])c2)n[nH]1 + O	-131.2	-123.7
O=CC(Cl)C=CC1CO1 + Cl → O=CC(Cl)C(Cl)CC1CO1	-62.9	-13.4
O=CC(Cl)C=CC1CO1 + [H][H] → O=CC(Cl)CCC1CO1	-125.3	-87.7
O=CC(Cl)C=CC1CO1 + [H][H] → OCC(Cl)C=CC1CO1	-88.3	-49.3
O=CC(Cl)C=CC1CO1 + ClCl → O=CC(Cl)C=CC1OC1Cl + Cl	-126.6	-123.5
CN(C)c1ccc(N[N+](=O)[O-])cc1 + ClCl → CN(C)c1ccc(N[N+](=O)[O-])c(Cl)c1 + Cl	-123.9	-121.3
CN(C)c1ccc(N[N+](=O)[O-])cc1 + O[N+](=O)[O-] → CN(C)c1ccc(N[N+](=O)[O-])cc1[N+](=O)[O-] + O	-98.6	-90.4
CN(C)c1ccc(N[N+](=O)[O-])cc1 + ClCl → CN(CCl)c1ccc(N[N+](=O)[O-])cc1 + Cl	-136.7	-133.3
CN(C)c1ccc(N[N+](=O)[O-])cc1 + O[N+](=O)[O-] → CN(C)c1ccc(N[N+](=O)[O-])c([N+](=O)[O-])c1 + O	-120.7	-113.2
CP(C)CC(=O)N=[N+]=[N-] + ClCl → CP(CCl)CC(=O)N=[N+]=[N-] + Cl	-109.3	-106.7
CP(C)CC(=O)N=[N+]=[N-] + C → CCP(C)C + [N-]=[N+]=NC=O	50.5	40.2
CP(C)CC(=O)N=[N+]=[N-] + C#C → CP(C)CC(=O)n1ccnn1	-255.0	-200.8
CP(C)CC(=O)N=[N+]=[N-] + C → CC(=O)N=[N+]=[N-] + CP(C)C	12.1	2.3
CC(=O)OC(Br)Cc1ccc(C(F)(F)F)cc1 + O[N+](=O)[O-] → CC(=O)OC(Br)Cc1ccc(C(F)(F)F)cc1[N+](=O)[O-] + O	-113.5	-103.1
CC(=O)OC(Br)Cc1ccc(C(F)(F)F)cc1 → CC(=O)OC=Cc1ccc(C(F)(F)F)cc1 + Br	63.1	16.7
CC(=O)OC(Br)Cc1ccc(C(F)(F)F)cc1 + ClCl → CC(=O)OC(Br)Cc1ccc(C(F)(F)F)cc1Cl + Cl	-120.8	-116.7
CC(=O)OC(Br)Cc1ccc(C(F)(F)F)cc1 + N → CC(=O)OC(N)Cc1ccc(C(F)(F)F)cc1 + Br	-8.2	-5.8